**Calculated bond dissociation enthalpies of OCC(Cl)C(F)F (gas phase, 298.15 K, machine-learned potential, ±1.8 kJ/mol)**

bond: radicals formed | bond dissociation enthalpy (kJ/mol)
- C-O: hydroxyl radical, [OH] + [CH2]C(Cl)C(F)F | 398
- C-C: [CH2]O + FC(F)[CH]Cl | 365
- C-Cl: OC[CH]C(F)F + chlorine atom, [Cl] | 357
- C-C: OC[CH]Cl + F[CH]F | 385
- C-F: OCC(Cl)[CH]F + fluorine atom, [F] | 495
- O-H: [O]CC(Cl)C(F)F + hydrogen atom, [H] | 450
- C-H: O[CH]C(Cl)C(F)F + hydrogen atom, [H] | 395
- C-H: OC[C](Cl)C(F)F + hydrogen atom, [H] | 414
- C-H: OCC(Cl)[C](F)F + hydrogen atom, [H] | 424